Computed proton affinities (gas phase, 298.15 K, ±0.5 kcal/mol)

CN(C)C(O)C=CCO:

ion formed: atom, proton affinity (kcal/mol)
C[NH+](C)C(O)C=CCO: N, 233.1

CN(C)C=CC(O)F:

C[NH+](C)C=CC(O)F: N, 216.8